Isomers, computed (isolated molecules, 298.15 K, ±0.02 eV)

C14H24N5O2PSi

{"isomer": "CP(C)N(C/C(=N\\O)c1c(NO)ccc(C#N)c1N)[Si](C)(C)C", "delta_h_relative_to_the_lowest_isomer_listed_ev": 0.084}
{"isomer": "CP(C)N(C/C(=N/O)c1c(NO)ccc(C#N)c1N)[Si](C)(C)C", "delta_h_relative_to_the_lowest_isomer_listed_ev": 0.000}

C13H16O2

{"isomer": "C=CO[C@@H](/C=C/C1CCC1)c1ccco1", "delta_h_relative_to_the_lowest_isomer_listed_ev": 2.234}
{"isomer": "C=CO[C@@H](/C=C/COC)c1ccccc1", "delta_h_relative_to_the_lowest_isomer_listed_ev": 1.309}
{"isomer": "C=CO[C@@H](/C=C/OC)Cc1ccccc1", "delta_h_relative_to_the_lowest_isomer_listed_ev": 1.066}
{"isomer": "C=C(C)CO/C=C\\c1ccc(OC)cc1", "delta_h_relative_to_the_lowest_isomer_listed_ev": 0.959}
{"isomer": "C=CO[C@@H](/C=C/CC)Oc1ccccc1", "delta_h_relative_to_the_lowest_isomer_listed_ev": 0.868}
{"isomer": "C=CO[C@@H](/C=C/c1ccc(C)cc1)OC", "delta_h_relative_to_the_lowest_isomer_listed_ev": 0.819}
{"isomer": "C=CO[C@@H](/C=C/CO)c1ccc(C)cc1", "delta_h_relative_to_the_lowest_isomer_listed_ev": 0.777}
{"isomer": "CC(=O)C/C=C\\OCc1ccc(C)cc1", "delta_h_relative_to_the_lowest_isomer_listed_ev": 0.000}